## Computed reaction energies (gas phase, 298.15 K, ±0.03 eV)

reaction: type, reaction enthalpy (eV), Gibbs energy of reaction (eV)
- O=[N+]([O-])C1OCOC1Cl + hydrogen chloride (Cl) ⇌ O=[N+]([O-])C1COCO1 + chlorine (ClCl): reverse of the chlorination of a saturated carbon, 1.337, 1.315
- NC1COCO1 + 2 water (O) ⇌ O=[N+]([O-])C1COCO1 + 3 hydrogen ([H][H]): reverse of the reduction of the nitro group with hydrogen, 4.750, 4.607
- CN=C(C=C(O)B(O)O)CS(C)=O + water (O) ⇌ CS(=O)CC(=O)C=C(O)B(O)O + methylamine (CN): reverse of the imine formation with methylamine, 0.111, 0.055
- CS(=O)CC(O)(O)C=C(O)B(O)O ⇌ CS(=O)CC(=O)C=C(O)B(O)O + water (O): reverse of the hydration of the carbonyl group, -0.182, -0.702
- N#Cc1c(F)ccnc1Cl + hydrogen chloride (Cl) ⇌ N#Cc1cnccc1F + chlorine (ClCl): reverse of the chlorination of the aromatic ring, 1.220, 1.197
- N#Cc1c(F)ccnc1[N+](=O)[O-] + water (O) ⇌ N#Cc1cnccc1F + nitric acid (O[N+](=O)[O-]): reverse of the nitration of the aromatic ring with nitric acid, 0.880, 0.838